Calculated bonds broken and formed (gas phase, 298.15 K, bond dissociation enthalpies in kJ/mol, machine-learned potential, ±2 kJ/mol)

CNc1ccc(C(C)C)cc1 + CCl -> C + CNc1ccc(C(C)C)cc1Cl; broken H-C in CNc1ccc(C(C)C)cc1 470.6, C-Cl in CCl 349.7; formed H-C in C 438.0, C-Cl in CNc1ccc(C(C)C)cc1Cl 412.1; ΔH 820.3 - 850.1 = -29.8 kJ/mol